Computed bond strengths (isolated molecules, 298.15 K, some bonds left out, from a machine-learned potential, ±0.03 eV)

C#Cc1ccc(Cl)c(NC(=O)C2CCCC2[N+](=O)[O-])c1CC

bond	radicals formed	bond dissociation enthalpy (eV)
C-C	[C]#C + CCc1[c]ccc(Cl)c1NC(=O)C1CCCC1[N+](=O)[O-]	6.076
C-H	[C]#Cc1ccc(Cl)c(NC(=O)C2CCCC2[N+](=O)[O-])c1CC + [H]	5.650
C-H	C#Cc1c[c]c(Cl)c(NC(=O)C2CCCC2[N+](=O)[O-])c1CC + [H]	4.978
C-H	C#Cc1[c]cc(Cl)c(NC(=O)C2CCCC2[N+](=O)[O-])c1CC + [H]	4.955
C-N	C#Cc1ccc(Cl)[c]c1CC + [NH]C(=O)C1CCCC1[N+](=O)[O-]	4.894
C-C	C#Cc1[c]c(NC(=O)C2CCCC2[N+](=O)[O-])c(Cl)cc1 + [CH2]C	4.533
C-H	C#Cc1ccc(Cl)c(NC(=O)C2CCCC2[N+](=O)[O-])c1C[CH2] + [H]	4.420
N-H	C#Cc1ccc(Cl)c([N]C(=O)C2CCCC2[N+](=O)[O-])c1CC + [H]	4.382
C-H	C#Cc1ccc(Cl)c(NC(=O)C2[CH]CCC2[N+](=O)[O-])c1CC + [H]	4.338
C-H	C#Cc1ccc(Cl)c(NC(=O)C2CC[CH]C2[N+](=O)[O-])c1CC + [H]	4.313
C-H	C#Cc1ccc(Cl)c(NC(=O)C2C[CH]CC2[N+](=O)[O-])c1CC + [H]	4.251
C-Cl	C#Cc1cc[c]c(NC(=O)C2CCCC2[N+](=O)[O-])c1CC + [Cl]	4.130
C-H	C#Cc1ccc(Cl)c(NC(=O)C2CCCC2[N+](=O)[O-])c1[CH]C + [H]	4.027
C-H	C#Cc1ccc(Cl)c(NC(=O)[C]2CCCC2[N+](=O)[O-])c1CC + [H]	4.008
C-H	C#Cc1ccc(Cl)c(NC(=O)C2CCC[C]2[N+](=O)[O-])c1CC + [H]	3.942
C-C	C#Cc1ccc(Cl)c(N[C]=O)c1CC + O=[N+]([O-])C1[CH]CCC1	3.808
C-N	C#Cc1ccc(Cl)c([NH])c1CC + O=[C]C1CCCC1[N+](=O)[O-]	3.642
C-C	C#Cc1ccc(Cl)c(NC(=O)C2CCCC2[N+](=O)[O-])c1[CH2] + [CH3]	3.379

C#Cc1ccc(Cl)c2ccccc12

bond	radicals formed	bond dissociation enthalpy (eV)
C-C	[C]#C + Clc1cc[c]c2ccccc12	6.109
C-H	C#Cc1c[c]c(Cl)c2ccccc12 + [H]	4.972
C-H	C#Cc1[c]cc(Cl)c2ccccc12 + [H]	4.953
C-H	C#Cc1ccc(Cl)c2ccc[c]c12 + [H]	4.939
C-H	C#Cc1ccc(Cl)c2[c]cccc12 + [H]	4.925
C-H	C#Cc1ccc(Cl)c2c[c]ccc12 + [H]	4.900
C-H	C#Cc1ccc(Cl)c2cc[c]cc12 + [H]	4.898
C-Cl	C#Cc1cc[c]c2ccccc12 + [Cl]	4.210

C#Cc1ccc(P(C)CC=O)cc1C

bond	radicals formed	bond dissociation enthalpy (eV)
C-C	[C]#C + Cc1[c]ccc(P(C)CC=O)c1	6.095
C-H	[C]#Cc1ccc(P(C)CC=O)cc1C + [H]	5.640
C-H	C#Cc1[c]cc(P(C)CC=O)cc1C + [H]	4.922
C-H	C#Cc1c[c]c(P(C)CC=O)cc1C + [H]	4.870
C-H	C#Cc1ccc(P(C)CC=O)[c]c1C + [H]	4.858
C-C	C#Cc1[c]cc(P(C)CC=O)cc1 + [CH3]	4.570
C-H	C#Cc1ccc(P([CH2])CC=O)cc1C + [H]	4.308
C-H	C#Cc1ccc(P(C)CC=O)cc1[CH2] + [H]	3.884
C-H	C#Cc1ccc(P(C)C[C]=O)cc1C + [H]	3.881
C-H	C#Cc1ccc(P(C)[CH]C=O)cc1C + [H]	3.836
C-P	C#Cc1cc[c]cc1C + C[P]CC=O	3.722
C-C	C#Cc1ccc(P([CH2])C)cc1C + [CH]=O	3.460
C-P	C#Cc1ccc([P]CC=O)cc1C + [CH3]	3.115
C-P	C#Cc1ccc([P]C)cc1C + [CH2]C=O	2.744

C#Cc1ccc(SC)c(NC(=O)C2CCSCS2)c1

bond	radicals formed	bond dissociation enthalpy (eV)
C-C	[C]#C + CSc1cc[c]cc1NC(=O)C1CCSCS1	6.044
C-H	[C]#Cc1ccc(SC)c(NC(=O)C2CCSCS2)c1 + [H]	5.691
C-H	C#Cc1[c]c(NC(=O)C2CCSCS2)c(SC)cc1 + [H]	4.958
C-H	C#Cc1[c]cc(SC)c(NC(=O)C2CCSCS2)c1 + [H]	4.915
C-N	C#Cc1c[c]c(SC)cc1 + [NH]C(=O)C1CCSCS1	4.910
C-H	C#Cc1c[c]c(SC)c(NC(=O)C2CCSCS2)c1 + [H]	4.870
N-H	C#Cc1ccc(SC)c([N]C(=O)C2CCSCS2)c1 + [H]	4.288
C-H	C#Cc1ccc(SC)c(NC(=O)C2[CH]CSCS2)c1 + [H]	4.210
C-H	C#Cc1ccc(S[CH2])c(NC(=O)C2CCSCS2)c1 + [H]	4.098
C-H	C#Cc1ccc(SC)c(NC(=O)C2C[CH]SCS2)c1 + [H]	4.062
C-S	C#Cc1cc[c]c(NC(=O)C2CCSCS2)c1 + C[S]	3.881
C-H	C#Cc1ccc(SC)c(NC(=O)C2CCS[CH]S2)c1 + [H]	3.863
C-H	C#Cc1ccc(SC)c(NC(=O)[C]2CCSCS2)c1 + [H]	3.720
C-N	C#Cc1ccc(SC)c([NH])c1 + O=[C]C1CCSCS1	3.702
C-C	C#Cc1ccc(SC)c(N[C]=O)c1 + [CH]1CCSCS1	3.539
C-S	C#Cc1ccc([S])c(NC(=O)C2CCSCS2)c1 + [CH3]	2.795

C#Cc1ccc2ncc(NO)nc2c1NN

bond	radicals formed	bond dissociation enthalpy (eV)
C-C	[C]#C + NNc1[c]ccc2ncc(NO)nc12	6.049
C-H	[C]#Cc1ccc2ncc(NO)nc2c1NN + [H]	5.149
C-H	C#Cc1c[c]c2ncc(NO)nc2c1NN + [H]	5.016
C-H	C#Cc1[c]cc2ncc(NO)nc2c1NN + [H]	4.937
C-H	C#Cc1ccc2n[c]c(NO)nc2c1NN + [H]	4.615
C-N	C#Cc1[c]c2nc(NO)cnc2cc1 + [NH]N	3.839
C-N	C#Cc1ccc2nc[c]nc2c1NN + [NH]O	3.649
N-H	C#Cc1ccc2ncc(NO)nc2c1N[NH] + [H]	3.495
N-H	C#Cc1ccc2ncc([N]O)nc2c1NN + [H]	3.282
N-H	C#Cc1ccc2ncc(NO)nc2c1[N]N + [H]	3.263
O-H	C#Cc1ccc2ncc(N[O])nc2c1NN + [H]	3.172
N-N	C#Cc1ccc2ncc(NO)nc2c1[NH] + [NH2]	2.249
N-O	C#Cc1ccc2ncc([NH])nc2c1NN + [OH]	2.178